Calculated reaction enthalpies from bond strengths (gas phase, 298.15 K, bond dissociation enthalpies in kcal/mol, from a machine-learned potential, ±0.5 kcal/mol)

CCC=NCC(N)=O + hydrogen ([H][H]) -> ammonia (N) + CCC=NCC=O
Broken: N-C in CCC=NCC(N)=O 102.3, H-H in hydrogen ([H][H]) 104.1
Formed: N-H in ammonia (N) 107.2, C-H in CCC=NCC=O 90.1
ΔH = 206.4 - 197.3 = 9.1 kcal/mol